A distorted molecule, computed positions (pm) and forces (nN, ±0.014). Atoms in the order of the SMILES, hydrogens last

## CC/C=C/[C@H]1C[C@@H]1CCO

Energy above the relaxed shape: 232 zJ

atom x y z Fx Fy Fz
C1 -363.0 103.1 63.6 -2.386 -3.966 -1.672
C2 -255.9 88.8 168.9 2.630 8.461 -1.769
C3 -115.4 102.9 105.7 -5.608 5.101 -0.831
C4 -25.4 13.3 117.8 5.920 -2.302 0.077
C5 109.6 26.3 58.9 1.052 -0.657 -2.979
C6 233.9 -35.4 118.3 -4.029 -3.445 -0.709
C7 163.7 -103.4 -13.3 2.920 5.931 3.768
C8 234.4 -88.9 -143.6 2.114 -2.430 -0.976
C9 139.4 -103.3 -261.0 2.766 1.054 -2.448
O10 46.7 4.6 -260.0 -0.921 -0.829 0.546
H11 -463.7 89.2 114.3 1.621 0.495 -1.244
H12 -366.3 199.4 3.3 0.655 -2.210 1.260
H13 -349.1 5.1 -4.3 -0.901 3.898 1.417
H14 -261.9 5.6 228.7 -0.460 -3.338 1.804
H15 -265.6 182.0 236.4 0.183 -2.268 -0.933
H16 -93.1 197.0 43.6 -0.809 -2.251 1.685
H17 -38.4 -75.9 174.1 -0.659 -1.111 0.826
H18 127.5 117.0 -4.5 -0.460 -1.241 1.300
H19 216.3 -94.6 212.8 0.844 1.384 -1.843
H20 327.4 12.8 102.8 0.753 0.297 0.042
H21 111.3 -191.0 7.5 -1.177 -2.080 0.346
H22 289.5 4.5 -155.1 -0.215 0.144 0.579
H23 312.2 -172.2 -152.2 -1.306 1.495 0.085
H24 95.9 -203.8 -252.6 -0.626 0.450 -0.734
H25 202.6 -93.5 -363.0 -2.666 -0.530 3.580
H26 -1.8 1.6 -174.9 0.766 -0.053 -1.175